## Conformers, calculated (isolated molecules, atoms numbered as in the SMILES, hydrogens last, ±0.4 kJ/mol)

### CS(=O)(=O)[C@H]1[C@@H](C(F)(F)F)[C@@]1(F)C(F)F

conformer: shape | relative energy (kJ/mol)
- 1: C1-S2-C5-C6 -154°; C5-C6-C7-F8 70°; C6-C11-C13-F14 157° | 0.0
- 2: C1-S2-C5-C6 82°; C5-C6-C7-F8 -174°; C6-C11-C13-F14 -80° | 2.7
- 3: C1-S2-C5-C6 61°; C5-C6-C7-F8 160°; C6-C11-C13-F14 -79° | 3.1
- 4: C1-S2-C5-C6 64°; C5-C6-C7-F8 -93°; C6-C11-C13-F14 1° | 23.8

### CS(=O)(=O)[C@H]1[C@H](OCC=O)[C@H](O)O[C@@H](C#CCl)NC[C@@H]1C(N)=O

- 1: C1-S2-C5-C6 113°; C5-C6-O7-C8 131°; C6-O7-C8-C9 -70°; O7-C8-C9-O10 5°; C6-C11-O12-H33 173° | 0.0
- 2: C1-S2-C5-C6 86°; C5-C6-O7-C8 171°; C6-O7-C8-C9 -167°; O7-C8-C9-O10 179°; C6-C11-O12-H33 -65°; hydrogen bond O12-H···O23 1.87 Å | 2.1
- 3: C1-S2-C5-C6 -179°; C5-C6-O7-C8 90°; C6-O7-C8-C9 -101°; O7-C8-C9-O10 7°; C6-C11-O12-H33 -37°; hydrogen bond O12-H···O7 2.04 Å; hydrogen bond N22-H···O10 2.07 Å | 15.9
- 4: C1-S2-C5-C6 -176°; C5-C6-O7-C8 149°; C6-O7-C8-C9 -71°; O7-C8-C9-O10 159°; C6-C11-O12-H33 39°; hydrogen bond O12-H···O7 2.01 Å; hydrogen bond N22-H···O12 2.08 Å | 27.3
- 5: C1-S2-C5-C6 49°; C5-C6-O7-C8 97°; C6-O7-C8-C9 74°; O7-C8-C9-O10 -3°; C6-C11-O12-H33 171°; hydrogen bond N22-H···O3 1.88 Å | 33.7

### CS(=O)(=O)[C@H]1[C@H](OCC=O)[C@@H](O)O[C@H](C#CCl)NC[C@H]1C(N)=O

- 1: C1-S2-C5-C6 67°; C5-C6-O7-C8 105°; C6-O7-C8-C9 -162°; O7-C8-C9-O10 -162°; C6-C11-O12-H33 -167° | 0.0
- 2: C1-S2-C5-C6 62°; C5-C6-O7-C8 92°; C6-O7-C8-C9 62°; O7-C8-C9-O10 -2°; C6-C11-O12-H33 -170° | 2.8
- 3: C1-S2-C5-C6 61°; C5-C6-O7-C8 92°; C6-O7-C8-C9 62°; O7-C8-C9-O10 -3°; C6-C11-O12-H33 -171° | 6.7
- 4: C1-S2-C5-C6 147°; C5-C6-O7-C8 161°; C6-O7-C8-C9 -172°; O7-C8-C9-O10 1°; C6-C11-O12-H33 75° | 10.7
- 5: C1-S2-C5-C6 -27°; C5-C6-O7-C8 -62°; C6-O7-C8-C9 -106°; O7-C8-C9-O10 12°; C6-C11-O12-H33 -72°; hydrogen bond O12-H···O10 1.95 Å | 15.8

### CS(=O)(=O)[C@H]1[C@H](OCC=O)[C@@H](O)O[C@H](C#CCl)NC[C@@H]1C(N)=O

- 1: C1-S2-C5-C6 84°; C5-C6-O7-C8 134°; C6-O7-C8-C9 -172°; O7-C8-C9-O10 3°; C6-C11-O12-H33 -164° | 0.0
- 2: C1-S2-C5-C6 84°; C5-C6-O7-C8 134°; C6-O7-C8-C9 174°; O7-C8-C9-O10 -176°; C6-C11-O12-H33 -162° | 0.7
- 3: C1-S2-C5-C6 20°; C5-C6-O7-C8 161°; C6-O7-C8-C9 -178°; O7-C8-C9-O10 172°; C6-C11-O12-H33 -179°; hydrogen bond N18-H···O3 2.10 Å | 13.4
- 4: C1-S2-C5-C6 97°; C5-C6-O7-C8 140°; C6-O7-C8-C9 -164°; O7-C8-C9-O10 4°; C6-C11-O12-H33 -178° | 18.2

### CS(=O)(=O)[C@H]1[C@H](/C=N/O)CC[C@@H]1B(O)O

- 1: C1-S2-C5-C6 63°; C5-C6-C7-N8 120°; C7-N8-O9-H22 -177°; C11-C12-B13-O14 -174°; C12-B13-O14-H28 -3°; hydrogen bond O14-H···O3 1.91 Å | 0.0
- 2: C1-S2-C5-C6 71°; C5-C6-C7-N8 -3°; C7-N8-O9-H22 179°; C11-C12-B13-O14 5°; C12-B13-O14-H28 -1°; hydrogen bond O15-H···O3 1.90 Å | 11.4
- 3: C1-S2-C5-C6 66°; C5-C6-C7-N8 -5°; C7-N8-O9-H22 178°; C11-C12-B13-O14 -177°; C12-B13-O14-H28 -3°; hydrogen bond O14-H···O3 1.96 Å | 15.5
- 4: C1-S2-C5-C6 -44°; C5-C6-C7-N8 123°; C7-N8-O9-H22 178°; C11-C12-B13-O14 -68°; C12-B13-O14-H28 -177° | 35.1

### CS(=O)(=O)[C@H]1[C@H](B(O)O)CC[C@H]1/C=N/O

- 1: C1-S2-C5-C6 -177°; C5-C6-B7-O8 -131°; C6-B7-O8-H21 -179°; C6-B7-O9-H22 2°; C11-C12-C13-N14 -126°; hydrogen bond O9-H···O4 1.87 Å | 0.0
- 2: C1-S2-C5-C6 -177°; C5-C6-B7-O8 50°; C6-B7-O8-H21 2°; C6-B7-O9-H22 -179°; C11-C12-C13-N14 -128°; hydrogen bond O8-H···O4 1.87 Å | 14.9
- 3: C1-S2-C5-C6 -69°; C5-C6-B7-O8 -54°; C6-B7-O8-H21 179°; C6-B7-O9-H22 -11°; C11-C12-C13-N14 -124° | 30.3
- 4: C1-S2-C5-C6 -176°; C5-C6-B7-O8 -35°; C6-B7-O8-H21 -179°; C6-B7-O9-H22 178°; C11-C12-C13-N14 -123° | 31.1
- 5: C1-S2-C5-C6 -176°; C5-C6-B7-O8 146°; C6-B7-O8-H21 179°; C6-B7-O9-H22 -179°; C11-C12-C13-N14 -125° | 45.8